## Geometry and vibrations (calculated, isolated molecules, Å, at the energy minimum)

### CC(C)CSSCC(F)F, C6H12F2S2

Harmonic vibrations (cm^-1): 29, 51, 59, 86, 93, 178, 211, 223, 233, 249, 286, 342, 384, 410, 428, 455, 526, 569, 730, 764, 816, 862, 873, 937, 970, 977, 1025, 1089, 1099, 1143, 1158, 1202, 1230, 1246, 1263, 1279, 1362, 1376, 1385, 1407, 1422, 1427, 1449, 1455, 1496, 1499, 1510, 1520, 3022, 3028, 3028, 3034, 3068, 3097, 3100, 3105, 3106, 3114, 3119, 3142
Zero-point energy: 111.1 kcal/mol
Entropy at 298.15 K (vibrations below 60 cm^-1 counted as 60): 472.2 J/(mol K)
Rotational constants (GHz): 1.410, 0.528, 0.471

22
CC(C)CSSCC(F)F C6H12F2S2
F -3.9257 -1.6308 -0.3048
S 0.8535 -1.4286 -1.2109
H 0.3297 0.4492 1.0778
H 2.4498 -0.6604 0.3890
C 1.8035 -0.1568 -0.3292
S -0.0812 -2.4046 0.3076
H 2.6167 2.3555 0.4212
C 0.1407 1.7197 -0.6430
H -2.0860 -1.8822 1.4223
H 0.7817 2.2337 -1.3622
H -0.5334 1.0718 -1.2019
C 0.9864 0.9349 0.3496
C -2.6887 -2.1231 -0.5947
C -1.7094 -1.6191 0.4332
H -2.7531 -3.2092 -0.6368
H -1.6288 -0.5370 0.3595
H 2.4397 0.2746 -1.1083
C 1.9296 1.8612 1.1104
H 2.5215 1.3124 1.8424
F -2.3636 -1.6706 -1.8291
H 1.3712 2.6350 1.6363
H -0.4540 2.4743 -0.1287

### C=C/C=N/C(=O)COC(C)=O, C7H9NO3

Harmonic vibrations (cm^-1): 21, 56, 70, 87, 112, 139, 165, 184, 288, 312, 328, 358, 453, 528, 597, 602, 634, 678, 749, 864, 916, 950, 968, 1004, 1012, 1032, 1057, 1072, 1113, 1183, 1219, 1275, 1301, 1309, 1367, 1403, 1416, 1463, 1466, 1482, 1488, 1648, 1691, 1782, 1807, 3068, 3070, 3081, 3142, 3146, 3153, 3183, 3196, 3252
Zero-point energy: 97.1 kcal/mol
Entropy at 298.15 K (vibrations below 60 cm^-1 counted as 60): 456.2 J/(mol K)
Rotational constants (GHz): 2.873, 0.487, 0.461

20
C=C/C=N/C(=O)COC(C)=O C7H9NO3
C 0.7072 -3.3408 2.0540
H -0.0779 -4.0749 1.9144
H -2.6925 3.8608 -2.7575
C -1.1291 2.8132 -1.7957
H 1.6844 -3.8157 2.0626
C 0.6313 -2.3188 0.9650
C 1.6850 -0.4953 -0.0009
O 1.7481 -1.5576 0.9322
H 2.6745 -0.0449 -0.0275
C -0.7616 1.8128 -0.8094
H -1.5693 1.3245 -0.2588
C 0.6795 0.5540 0.4234
H -0.3200 3.3005 -2.3223
N 0.4610 1.5063 -0.5913
O 0.1857 0.6018 1.5209
H -3.2048 2.6115 -1.4956
H 1.4273 -0.8554 -0.9957
H 0.5701 -2.8355 3.0086
O -0.2886 -2.1600 0.2056
C -2.4105 3.1132 -2.0319

### CSC[SiH2]CC(=O)O, C4H10O2SSi

Harmonic vibrations (cm^-1): 25, 39, 51, 99, 133, 161, 188, 235, 268, 422, 499, 552, 601, 638, 670, 683, 737, 749, 797, 816, 843, 896, 925, 960, 978, 988, 1090, 1108, 1170, 1174, 1234, 1355, 1374, 1437, 1460, 1475, 1490, 1792, 2248, 2259, 3033, 3043, 3074, 3095, 3134, 3145, 3146, 3769
Zero-point energy: 85.9 kcal/mol
Entropy at 298.15 K (vibrations below 60 cm^-1 counted as 60): 437.6 J/(mol K)
Rotational constants (GHz): 2.495, 0.732, 0.626

18
CSC[SiH2]CC(=O)O C4H10O2SSi
H -3.0374 2.1645 0.3570
H -1.9252 -0.3295 1.3434
C -1.0510 0.0218 0.7943
C 1.8057 -0.5770 -0.0603
H -1.2143 -0.1406 -0.2741
H 1.8407 0.5061 -0.1783
S -0.7729 1.7803 1.0840
C 1.4041 -1.1845 -1.3586
O 0.5309 -0.7729 -2.0834
H 1.0193 -0.4816 2.5606
H -1.8911 2.1750 -1.0091
C -2.0504 2.4769 0.0237
O 2.0976 -2.3083 -1.6397
H 1.7327 -2.6459 -2.4676
Si 0.4963 -0.9227 1.2536
H 2.7756 -0.9488 0.2602
H 0.2135 -2.3719 1.2956
H -1.9741 3.5592 0.0986

### CN(C)[C@H](O)C(=O)CC=O, C6H11NO3

Harmonic vibrations (cm^-1): 50, 74, 105, 125, 170, 223, 239, 256, 273, 291, 380, 397, 413, 458, 510, 580, 653, 676, 845, 886, 902, 982, 1013, 1075, 1076, 1106, 1120, 1151, 1196, 1216, 1245, 1280, 1294, 1320, 1390, 1418, 1447, 1448, 1463, 1480, 1489, 1503, 1514, 1528, 1761, 1788, 2990, 3000, 3018, 3027, 3065, 3088, 3101, 3126, 3133, 3139, 3717
Zero-point energy: 109.0 kcal/mol
Entropy at 298.15 K (vibrations below 60 cm^-1 counted as 60): 431.0 J/(mol K)
Rotational constants (GHz): 1.666, 1.228, 0.901

21
CN(C)[C@H](O)C(=O)CC=O C6H11NO3
C 1.5568 -0.1816 0.4519
C -1.0992 -1.2406 -0.3524
C -0.1353 0.3523 2.2134
N -0.6285 0.1342 -0.4920
C 0.7775 0.2071 -0.8042
C 1.2677 0.6307 1.6922
H -0.8546 1.1803 2.1515
O -0.4373 -0.7078 2.7010
H 1.7847 -1.2460 -1.5264
H -0.4790 -1.7847 0.3580
C -1.4433 0.8618 -1.4563
H -1.4001 0.4133 -2.4549
H 1.9890 0.3517 2.4571
H 0.9988 1.2567 -1.0224
O 1.1894 -0.5757 -1.8887
H 1.3592 1.6903 1.4528
O 2.3401 -1.1013 0.4253
H -2.1139 -1.2221 0.0401
H -1.0915 -1.7724 -1.3075
H -2.4784 0.8602 -1.1194
H -1.1022 1.8935 -1.5192

### CC(=O)NCNC(=O)[C@H](N)CCO, C7H15N3O3

Harmonic vibrations (cm^-1): 22, 34, 37, 55, 62, 83, 133, 164, 202, 229, 240, 264, 313, 334, 358, 403, 456, 465, 501, 541, 570, 626, 685, 694, 740, 748, 849, 862, 906, 922, 979, 1008, 1020, 1052, 1061, 1075, 1097, 1118, 1142, 1164, 1191, 1224, 1253, 1278, 1315, 1325, 1352, 1382, 1396, 1408, 1422, 1432, 1471, 1475, 1480, 1490, 1494, 1520, 1541, 1543, 1669, 1739, 1743, 2978, 3026, 3049, 3060, 3080, 3087, 3114, 3141, 3156, 3175, 3478, 3564, 3620, 3649, 3664
Zero-point energy: 150.4 kcal/mol
Entropy at 298.15 K (vibrations below 60 cm^-1 counted as 60): 517.0 J/(mol K)
Rotational constants (GHz): 1.191, 0.431, 0.361

28
CC(=O)NCNC(=O)[C@H](N)CCO C7H15N3O3
H 1.9055 2.1985 0.5077
H -2.6434 1.1062 -1.3313
C -0.1790 0.5908 -1.2882
H -2.5605 0.2114 -2.6734
N -2.5831 0.1482 -1.6635
H 3.1022 0.3516 -1.4080
H -1.7057 0.0603 0.8879
H -1.0901 -1.2963 -1.7685
H 2.1300 1.8592 2.7326
H -2.4634 -2.2573 1.5355
C -2.5202 -1.8907 0.5113
O -3.8324 -1.4084 0.3236
C 2.5394 0.3767 1.1978
O 2.7578 -0.7863 0.8960
H -2.3164 -2.7409 -0.1525
C 2.5260 0.8521 2.6260
H -3.8075 -0.9022 -0.5013
H 1.9357 0.1590 3.2191
O -0.3746 1.7956 -1.2571
H 3.5462 0.8325 3.0045
N 1.0680 0.0574 -1.3798
H 1.1855 -0.9140 -1.1430
H -0.4945 -1.2001 0.6487
H 2.1222 1.7965 -1.7498
C 2.2110 0.9074 -1.1354
C -1.4575 -0.8228 0.2934
C -1.3246 -0.4086 -1.1763
N 2.3233 1.3242 0.2440

### CCC(=O)N[C@H]1CC[C@H](C(C)=O)[C@H](N)C1, C11H20N2O2

Harmonic vibrations (cm^-1): 23, 43, 48, 70, 74, 123, 157, 165, 180, 207, 216, 234, 241, 274, 294, 350, 357, 391, 404, 434, 454, 466, 533, 568, 598, 642, 671, 723, 773, 810, 840, 869, 878, 903, 927, 939, 974, 989, 1016, 1036, 1044, 1062, 1081, 1105, 1107, 1114, 1141, 1146, 1185, 1201, 1234, 1246, 1260, 1276, 1296, 1306, 1329, 1334, 1339, 1373, 1385, 1387, 1395, 1404, 1414, 1423, 1429, 1479, 1479, 1484, 1489, 1497, 1504, 1505, 1515, 1543, 1663, 1736, 1769, 2999, 3001, 3014, 3042, 3044, 3048, 3049, 3050, 3056, 3079, 3085, 3086, 3105, 3120, 3125, 3146, 3160, 3503, 3584, 3644
Zero-point energy: 193.7 kcal/mol
Entropy at 298.15 K (vibrations below 60 cm^-1 counted as 60): 540.3 J/(mol K)
Rotational constants (GHz): 1.732, 0.247, 0.233

35
CCC(=O)N[C@H]1CC[C@H](C(C)=O)[C@H](N)C1 C11H20N2O2
H -5.3069 0.4757 2.0928
O -3.6688 -1.4248 2.2495
C -4.3798 0.7466 1.5973
H 0.8182 -0.1087 2.1415
C -0.2827 0.9300 -0.1596
O 1.7453 -0.0632 -2.5013
H -0.1731 1.3104 -1.1764
C -0.9918 -1.1986 1.7216
H -4.0272 1.7132 1.9569
H -1.9875 -1.1680 -0.8556
C 3.9123 0.5434 -1.6695
H 5.6253 0.0969 -2.9105
H 4.4268 0.4596 -0.7112
C 2.4601 0.1352 -1.5316
H -1.3231 -2.0163 1.0774
C 0.4635 -0.8569 1.4229
C -3.3551 -0.3332 1.8285
C 0.6071 -0.2961 0.0178
C -1.9033 0.0080 1.5249
H -1.6139 0.7857 2.2433
H 1.0930 -1.7408 1.5364
H 2.6127 0.2220 0.5041
H 0.3108 -1.0547 -0.7096
N -2.4065 -0.2470 -0.8532
H 3.9145 1.5996 -1.9461
H -4.5528 0.8278 0.5241
H 0.0629 1.7094 0.5276
C 4.6166 -0.2747 -2.7421
H 4.6822 -1.3219 -2.4502
N 1.9974 0.0129 -0.2614
H -2.3014 1.5693 0.1068
H -1.0991 -1.5687 2.7398
H 4.0598 -0.2196 -3.6738
H -2.2805 0.1237 -1.7866
C -1.7554 0.6238 0.1254